Enthalpies of homolysis, computed (isolated molecules, 298.15 K, from a machine-learned potential, ±0.02 eV)

**O=C(C=CCCl)CS**

{"bond": "C-Cl", "radicals_formed": "[CH2]C=CC(=O)CS + chlorine atom ([Cl])", "enthalpy_of_homolysis_ev": 2.847}
{"bond": "C-S", "radicals_formed": "[CH2]C(=O)C=CCCl + sulfanyl radical ([SH])", "enthalpy_of_homolysis_ev": 2.922}
{"bond": "C-C", "radicals_formed": "O=[C]C=CCCl + [CH2]S", "enthalpy_of_homolysis_ev": 3.328}
{"bond": "C-H", "radicals_formed": "O=C([CH]S)C=CCCl + hydrogen atom ([H])", "enthalpy_of_homolysis_ev": 3.470}
{"bond": "C-H", "radicals_formed": "O=C(C=C[CH]Cl)CS + hydrogen atom ([H])", "enthalpy_of_homolysis_ev": 3.493}
{"bond": "S-H", "radicals_formed": "O=C(C=CCCl)C[S] + hydrogen atom ([H])", "enthalpy_of_homolysis_ev": 3.783}
{"bond": "C-C", "radicals_formed": "O=[C]CS + [CH]=CCCl", "enthalpy_of_homolysis_ev": 4.181}
{"bond": "C-C", "radicals_formed": "[CH]=CC(=O)CS + [CH2]Cl", "enthalpy_of_homolysis_ev": 4.286}
{"bond": "C-H", "radicals_formed": "O=C(C=[C]CCl)CS + hydrogen atom ([H])", "enthalpy_of_homolysis_ev": 4.686}
{"bond": "C-H", "radicals_formed": "O=C([C]=CCCl)CS + hydrogen atom ([H])", "enthalpy_of_homolysis_ev": 4.765}

**CC(C)(C)CC(=N)C=O**

{"bond": "C-C", "radicals_formed": "tert-butyl radical (C[C](C)C) + [CH2]C(=N)C=O", "enthalpy_of_homolysis_ev": 3.349}
{"bond": "C-C", "radicals_formed": "CC(C)(C)C[C]=N + formyl radical ([CH]=O)", "enthalpy_of_homolysis_ev": 3.497}
{"bond": "C-C", "radicals_formed": "methyl radical ([CH3]) + C[C](C)CC(=N)C=O", "enthalpy_of_homolysis_ev": 3.759}
{"bond": "C-C", "radicals_formed": "[CH2]C(C)(C)C + N=[C]C=O", "enthalpy_of_homolysis_ev": 3.888}
{"bond": "C-H", "radicals_formed": "CC(C)(C)[CH]C(=N)C=O + hydrogen atom ([H])", "enthalpy_of_homolysis_ev": 3.923}
{"bond": "N-H", "radicals_formed": "CC(C)(C)CC(=[N])C=O + hydrogen atom ([H])", "enthalpy_of_homolysis_ev": 3.948}
{"bond": "C-H", "radicals_formed": "CC(C)(C)CC(=N)[C]=O + hydrogen atom ([H])", "enthalpy_of_homolysis_ev": 3.969}
{"bond": "C-H", "radicals_formed": "[CH2]C(C)(C)CC(=N)C=O + hydrogen atom ([H])", "enthalpy_of_homolysis_ev": 4.452}